# Conformers, computed (isolated molecules, atoms numbered as in the SMILES, hydrogens last, ±0.4 kJ/mol)

## C=C(C)CCC(F)(F)F

conformer,shape,ΔE (kJ/mol)
1,C1-C2-C4-C5 0°; C2-C4-C5-C6 180°; C4-C5-C6-F7 180°,0.00
2,C1-C2-C4-C5 -110°; C2-C4-C5-C6 179°; C4-C5-C6-F7 -179°,1.34
3,C1-C2-C4-C5 -124°; C2-C4-C5-C6 64°; C4-C5-C6-F7 52°,4.63
4,C1-C2-C4-C5 -4°; C2-C4-C5-C6 -85°; C4-C5-C6-F7 -60°,9.05
5,C1-C2-C4-C5 -75°; C2-C4-C5-C6 -68°; C4-C5-C6-F7 67°,9.69

## C=C(C)CCCF

conformer,shape,ΔE (kJ/mol)
1,C1-C2-C4-C5 -111°; C2-C4-C5-C6 64°; C4-C5-C6-F7 63°,0.00
2,C1-C2-C4-C5 -1°; C2-C4-C5-C6 -179°; C4-C5-C6-F7 -62°,0.61
3,C1-C2-C4-C5 -111°; C2-C4-C5-C6 179°; C4-C5-C6-F7 64°,1.35
4,C1-C2-C4-C5 -13°; C2-C4-C5-C6 -71°; C4-C5-C6-F7 -63°,3.05
5,C1-C2-C4-C5 -79°; C2-C4-C5-C6 -56°; C4-C5-C6-F7 -59°,4.32

## C=C(C)CCCN

conformer,shape,ΔE (kJ/mol)
1,C1-C2-C4-C5 120°; C2-C4-C5-C6 -55°; C4-C5-C6-N7 -59°; C5-C6-N7-H19 75°,0.00
2,C1-C2-C4-C5 -120°; C2-C4-C5-C6 59°; C4-C5-C6-N7 -180°; C5-C6-N7-H19 178°,1.27
3,C1-C2-C4-C5 0°; C2-C4-C5-C6 -179°; C4-C5-C6-N7 180°; C5-C6-N7-H19 58°,2.03
4,C1-C2-C4-C5 1°; C2-C4-C5-C6 179°; C4-C5-C6-N7 178°; C5-C6-N7-H19 63°,2.44
5,C1-C2-C4-C5 111°; C2-C4-C5-C6 -179°; C4-C5-C6-N7 179°; C5-C6-N7-H19 -58°,2.60

## C=C(C)CCN

conformer,shape,ΔE (kJ/mol)
1,C1-C2-C4-C5 -110°; C2-C4-C5-N6 64°; C4-C5-N6-H16 -57°,0.00
2,C1-C2-C4-C5 107°; C2-C4-C5-N6 -63°; C4-C5-N6-H16 52°,0.14
3,C1-C2-C4-C5 -13°; C2-C4-C5-N6 -70°; C4-C5-N6-H16 -179°,3.11
4,C1-C2-C4-C5 -14°; C2-C4-C5-N6 -66°; C4-C5-N6-H16 52°,3.76
5,C1-C2-C4-C5 -112°; C2-C4-C5-N6 -179°; C4-C5-N6-H16 178°,3.79

## C=C(C)CCOc1ccccc1

conformer,shape,ΔE (kJ/mol)
1,C1-C2-C4-C5 -128°; C2-C4-C5-O6 58°; C4-C5-O6-C7 -179°; C5-O6-C7-C8 -1°,0.00
2,C1-C2-C4-C5 1°; C2-C4-C5-O6 -180°; C4-C5-O6-C7 180°; C5-O6-C7-C8 180°,0.01
3,C1-C2-C4-C5 -110°; C2-C4-C5-O6 -179°; C4-C5-O6-C7 -179°; C5-O6-C7-C8 -1°,0.25
4,C1-C2-C4-C5 -115°; C2-C4-C5-O6 -76°; C4-C5-O6-C7 179°; C5-O6-C7-C8 0°,1.10
5,C1-C2-C4-C5 -3°; C2-C4-C5-O6 70°; C4-C5-O6-C7 -179°; C5-O6-C7-C8 179°,1.20

## C=C(C)CCP(C)C

conformer,shape,ΔE (kJ/mol)
1,C1-C2-C4-C5 0°; C2-C4-C5-P6 178°; C4-C5-P6-C7 177°,0.00
2,C1-C2-C4-C5 -112°; C2-C4-C5-P6 -179°; C4-C5-P6-C7 -175°,0.51
3,C1-C2-C4-C5 -125°; C2-C4-C5-P6 52°; C4-C5-P6-C7 65°,0.89
4,C1-C2-C4-C5 -115°; C2-C4-C5-P6 66°; C4-C5-P6-C7 -90°,0.94
5,C1-C2-C4-C5 -111°; C2-C4-C5-P6 178°; C4-C5-P6-C7 177°,1.01